Bonds broken and formed (calculated, gas phase, 298.15 K, bond dissociation enthalpies in kJ/mol, from a machine-learned potential, ±2 kJ/mol):

C#CCNC(=O)NCC#N + CCl → CC#N + C#CCNC(=O)NCCl
Broken: C-C in C#CCNC(=O)NCC#N 462.9, C-Cl in CCl 349.7
Formed: C-C in CC#N 511.7, C-Cl in C#CCNC(=O)NCCl 331.4
ΔH = 812.6 - 843.1 = -30.5 kJ/mol